Conformers of O=C(Oc1conn1)[C@]12CNCC[C@H]1C[C@H]1COC[C@@H]1C2, calculated (isolated molecules, atoms numbered as in the SMILES, hydrogens last, from a machine-learned potential, ±0.004 eV)

conformer: shape, energy above the lowest (eV)
1: O1-C2-O3-C4 2°; C2-O3-C4-C5 -1°; O1-C2-C9-C10 140°; C2 on C9 axial; C21 on C9 equatorial; C15 on C14 axial; C2 on C9 equatorial; C10 on C9 axial; C13 on C14 equatorial; C17 on C16 equatorial; C19 on C20 equatorial, 0.000
2: O1-C2-O3-C4 1°; C2-O3-C4-C5 2°; O1-C2-C9-C10 149°; C2 on C9 axial; C21 on C9 equatorial; C15 on C14 axial; C2 on C9 equatorial; C10 on C9 axial; C13 on C14 equatorial; C17 on C16 equatorial; C19 on C20 equatorial, 0.000
3: O1-C2-O3-C4 7°; C2-O3-C4-C5 -103°; O1-C2-C9-C10 -10°; C2 on C9 axial; C21 on C9 equatorial; C15 on C14 axial; C2 on C9 equatorial; C10 on C9 axial; C13 on C14 equatorial; C17 on C16 equatorial; C19 on C20 equatorial, 0.052
4: O1-C2-O3-C4 0°; C2-O3-C4-C5 5°; O1-C2-C9-C10 111°, 0.148
5: O1-C2-O3-C4 -1°; C2-O3-C4-C5 -1°; O1-C2-C9-C10 -83°, 0.149